**Geometry, calculated (isolated molecules, Å, at the energy minimum)**

O=C(O[C@@H]1O[C@@H]2[C@H](CCS1)C[C@H]1CSCC[C@H]12)c1ccccc1, C18H22O3S2

45
C18H22O3S2
O 0.366 0.247 3.330
C 2.994 1.508 1.167
C 1.371 -1.715 -1.302
C 4.378 1.508 1.038
H -3.861 0.134 0.215
C -1.271 -0.113 -0.481
H -3.736 3.037 -0.560
H 0.229 -3.250 -0.355
H -3.963 2.323 1.026
H -1.814 -2.844 -2.364
H -0.888 -1.535 -4.194
H -4.505 0.944 -1.199
S 1.039 -2.203 -3.011
H 2.706 -0.356 3.982
S -1.673 2.714 0.408
H -0.356 -0.265 -3.101
C 2.401 0.834 2.234
H 0.510 -1.843 0.664
H 2.375 2.030 0.454
H -1.850 -2.094 -0.070
H 5.185 -0.363 3.749
H -2.105 1.138 -2.038
C 3.190 0.159 3.165
H 4.841 2.034 0.215
C -2.824 -0.906 -2.202
H -1.518 1.351 2.432
C 0.266 -2.159 -0.355
H -3.138 -0.656 -3.216
C -0.538 -1.339 -3.181
C -1.578 -1.798 -2.164
C -3.395 2.239 0.101
C -3.626 0.868 -0.556
C 4.571 0.159 3.029
C 5.165 0.835 1.966
H 2.317 -2.181 -1.034
H 6.241 0.837 1.863
C -2.456 0.343 -1.376
C -1.110 -1.611 -0.716
H -3.653 -1.431 -1.721
C 0.928 0.794 2.419
H -0.363 0.430 -0.747
C -1.141 1.304 1.416
H 1.520 -0.634 -1.269
O 0.281 1.448 1.419
O -1.513 0.077 0.917

Rotational constants (GHz): 0.294, 0.178, 0.128

O=C(O[C@@H]1O[C@H]2[C@@H](CCS1)C[C@@H]1CSCC[C@@H]12)c1ccccc1, C18H22O3S2

45
C18H22O3S2
H -0.280 -3.956 -2.111
C 2.900 -2.753 -1.160
S 2.541 -4.517 -1.311
H 0.584 -5.516 -0.456
H 3.046 -2.515 -0.104
C -0.060 -3.563 -1.118
C 0.425 6.168 -0.859
H 1.486 0.546 1.418
H -2.412 -0.944 3.184
H 1.031 6.898 -1.375
H 1.133 -1.781 0.830
H 2.079 -0.831 -1.662
C 0.939 4.907 -0.591
O 1.843 2.286 -0.045
H -2.334 -0.824 0.186
C 0.430 -2.114 -1.202
C 0.755 2.632 0.334
H -0.292 -1.562 -1.812
O 0.050 -0.181 0.135
H -2.136 -3.044 -0.895
C -1.323 -3.412 -0.264
H -0.682 -2.838 1.732
O -0.072 1.839 1.066
C 0.953 -4.490 -0.453
H 3.854 -2.597 -1.661
C -2.155 -1.423 1.079
C 0.403 0.524 1.280
C -1.139 4.287 0.478
H 1.792 -2.090 -2.859
C -0.980 -2.351 0.802
C 0.246 -1.589 0.220
H 1.940 4.632 -0.891
H -2.657 5.800 0.508
H -1.271 7.470 -0.675
H -2.505 0.454 2.126
C -0.871 6.488 -0.464
H -3.050 -2.028 1.240
C -1.987 -0.489 2.288
H 1.122 -4.208 0.590
C -1.651 5.549 0.203
S -0.285 -0.143 2.803
C 0.158 3.966 0.080
C 1.819 -1.886 -1.788
H -1.652 -4.353 0.178
H -1.736 3.552 0.997

Rotational constants (GHz): 0.429, 0.114, 0.100

O=C(O[C@@H]1OCC[C@@H]1/N=C\c1ncon1)c1cccnc1, C13H12N4O4

33
C13H12N4O4
C -2.061 -4.110 1.049
C -0.575 -2.290 0.645
H 0.963 -2.079 2.130
C 1.945 2.033 1.307
H -1.591 -5.215 2.834
C -1.430 2.206 -1.610
C -0.167 -1.136 -0.196
C 1.420 0.602 -0.485
C -1.682 -3.039 0.258
C 0.951 1.910 0.156
H -2.400 1.965 0.282
H -0.496 2.558 -4.578
C 0.102 -2.648 1.810
H -2.911 -4.724 0.792
C -1.405 2.011 -0.152
H -2.215 -2.769 -0.642
C 3.216 1.444 0.710
N -0.353 2.310 -2.467
H 3.780 0.839 1.417
H 1.121 0.467 -1.517
O 0.915 -0.515 0.289
N -0.255 -3.677 2.580
O 2.793 0.601 -0.383
N -2.595 2.285 -2.200
H 2.075 3.058 1.642
C -1.319 -4.386 2.193
O -2.274 2.442 -3.545
H 1.109 2.695 -0.585
O -0.753 -0.803 -1.200
C -0.943 2.446 -3.606
H 1.580 1.435 2.139
N -0.418 1.879 0.638
H 3.872 2.206 0.293

Rotational constants (GHz): 0.453, 0.222, 0.167